Calculated positions (Å) and forces (eV/Å, ±0.009), distorted molecules. Atoms in the order of the SMILES, hydrogens last

**C=C[C@H](S/C=C/C(N)=O)c1ccc(OC)cc1**

Energy above the relaxed shape: 1.51 eV

atom x y z Fx Fy Fz
C1 2.72 -0.12 -1.49 5.12 1.61 -2.38
C2 1.51 -0.45 -1.26 -3.16 -2.18 -0.47
C3 0.68 0.07 -0.20 -2.42 -1.32 1.13
S4 0.31 -1.35 1.20 0.23 1.84 -1.94
C5 1.95 -1.63 1.58 0.30 0.89 -1.24
C6 2.24 -2.41 2.58 1.75 -2.53 2.39
C7 3.65 -2.80 2.85 3.48 2.29 -1.90
N8 3.89 -3.63 3.92 -1.43 0.46 -0.68
O9 4.62 -2.29 2.18 -2.98 -1.82 2.15
C10 -0.70 0.54 -0.61 3.03 2.94 1.55
C11 -1.04 1.91 -0.40 -1.89 -1.72 -1.17
C12 -2.29 2.42 -0.85 3.66 0.55 2.00
C13 -3.14 1.58 -1.44 -2.03 -1.37 -0.96
O14 -4.36 1.97 -1.87 -0.81 0.09 -0.40
C15 -4.72 3.36 -1.69 -1.11 -2.24 0.18
C16 -2.83 0.23 -1.63 1.20 -1.31 -0.77
C17 -1.53 -0.27 -1.24 -4.74 -0.95 -2.09
H18 3.31 -0.50 -2.42 -1.20 0.60 2.05
H19 3.20 0.71 -0.93 -0.09 -0.67 -0.15
H20 1.08 -1.19 -1.92 -0.24 -0.04 0.15
H21 1.18 0.83 0.32 0.78 1.11 1.02
H22 2.79 -1.21 0.97 -0.92 -0.40 0.48
H23 1.57 -2.94 3.25 -0.52 0.49 -0.45
H24 4.81 -3.89 4.13 0.67 -0.19 -0.01
H25 3.11 -4.12 4.33 0.24 0.04 0.06
H26 -0.37 2.53 0.11 0.96 0.93 0.66
H27 -2.51 3.44 -0.65 -0.14 0.46 -0.03
H28 -4.75 3.55 -0.63 0.22 0.62 0.36
H29 -4.05 3.92 -2.26 0.98 1.34 -0.49
H30 -5.73 3.45 -2.09 0.28 -0.07 0.01
H31 -3.52 -0.40 -2.22 0.53 0.51 0.74
H32 -1.33 -1.31 -1.48 0.24 0.04 0.18

**CO/C(CO)=N/Cc1cccs1**

Energy above the relaxed shape: 0.40 eV

atom x y z Fx Fy Fz
C1 -3.37 -0.52 -0.45 1.37 0.24 -0.18
O2 -2.61 0.22 0.51 0.18 0.04 0.71
C3 -1.32 -0.18 0.72 -1.32 1.66 -0.15
C4 -0.65 0.71 1.76 0.66 -1.52 1.02
O5 -1.44 1.68 2.37 -0.77 -0.05 -0.61
N6 -0.85 -1.08 0.00 1.67 -1.58 0.44
C7 0.58 -1.46 0.29 -0.54 2.10 -2.81
C8 1.48 -0.53 -0.58 -0.17 -0.69 1.44
C9 2.62 0.10 -0.16 0.20 0.72 -1.22
C10 3.24 0.87 -1.23 -2.02 -1.66 0.09
C11 2.52 0.74 -2.41 1.61 0.70 1.86
S12 1.16 -0.19 -2.21 -1.36 -0.88 -0.62
H13 -4.35 -0.09 -0.45 -0.45 0.13 -0.02
H14 -2.85 -0.39 -1.40 -0.44 -0.23 -0.06
H15 -3.36 -1.58 -0.19 -0.13 -0.10 0.01
H16 -0.32 -0.01 2.56 -0.01 0.53 -0.58
H17 0.25 1.14 1.33 -0.10 0.04 -0.11
H18 -2.32 1.56 1.97 0.18 0.30 0.27
H19 0.90 -1.36 1.30 0.08 -0.05 0.94
H20 0.71 -2.46 -0.08 0.00 -0.72 0.12
H21 2.96 0.07 0.85 0.25 -0.06 0.36
H22 4.12 1.41 -1.11 1.17 0.81 0.05
H23 2.80 1.23 -3.31 -0.07 0.26 -0.93

**COCNC(=O)[C@H](N)c1cccs1**

Energy above the relaxed shape: 1.13 eV

atom x y z Fx Fy Fz
C1 -1.21 -0.63 2.35 0.02 -0.02 0.03
O2 -2.32 -1.13 1.62 -0.01 0.01 -0.01
C3 -2.77 -0.23 0.64 0.01 -0.01 0.00
N4 -1.84 -0.06 -0.44 -0.05 0.02 0.01
C5 -0.97 0.98 -0.49 0.01 0.00 -0.03
O6 -1.01 1.95 0.23 0.00 0.03 0.03
C7 0.15 0.83 -1.53 0.01 0.81 -0.03
N8 -0.27 -0.04 -2.63 0.00 0.10 -0.01
C9 1.34 0.24 -0.84 -1.06 0.15 -0.69
C10 2.32 0.90 -0.15 -0.67 -0.33 -0.47
C11 3.24 0.03 0.48 -0.70 -1.35 -0.52
C12 2.95 -1.29 0.25 -1.50 -0.34 -0.99
S13 1.27 -1.50 -0.91 4.31 1.14 2.92
H14 -0.33 -0.53 1.72 0.01 -0.01 -0.01
H15 -1.44 0.34 2.79 -0.01 0.01 0.00
H16 -1.00 -1.35 3.13 -0.01 0.02 -0.02
H17 -3.69 -0.65 0.26 0.00 0.00 0.00
H18 -2.95 0.76 1.07 0.00 0.00 0.00
H19 -1.64 -0.83 -1.06 -0.01 -0.01 0.02
H20 0.40 1.85 -1.83 -0.10 0.03 -0.06
H21 0.52 -0.24 -3.23 0.02 0.02 -0.03
H22 -0.97 0.41 -3.19 -0.04 0.00 0.02
H23 2.35 1.98 -0.08 -0.09 -0.02 -0.05
H24 4.09 0.35 1.06 0.06 -0.10 0.03
H25 3.49 -2.16 0.58 -0.18 -0.13 -0.13

**O=C/C=C\O[N+](=O)[O-]**

Energy above the relaxed shape: 1.37 eV

atom x y z Fx Fy Fz
O1 -2.29 2.65 0.00 6.46 -5.59 -0.83
C2 -1.19 1.71 -0.14 -5.39 4.11 0.92
C3 -1.22 0.37 0.44 -0.68 1.21 -0.17
C4 -0.23 -0.52 0.33 0.32 -0.05 -0.14
O5 0.91 -0.20 -0.36 -0.14 0.02 0.06
N6 1.91 -1.24 -0.41 0.15 -0.06 -0.04
O7 1.67 -2.27 0.14 -0.03 0.03 0.00
O8 2.86 -0.89 -1.03 -0.08 -0.01 0.04
H9 -0.28 1.98 -0.71 -0.59 0.33 0.16
H10 -2.10 0.08 1.00 0.01 -0.01 0.00
H11 -0.24 -1.51 0.76 -0.03 0.01 0.01

**CC(=O)CCC=C=C[S@](C)=O**

Energy above the relaxed shape: 0.46 eV

atom x y z Fx Fy Fz
C1 0.02 0.01 2.53 -1.30 1.11 0.97
C2 -0.08 -0.87 1.37 2.59 -1.87 -1.08
O3 0.94 -1.45 0.93 -1.66 0.89 0.53
C4 -1.39 -1.07 0.72 -1.10 1.79 -1.34
C5 -1.32 -1.73 -0.65 0.39 1.59 -0.08
C6 -0.79 -0.79 -1.75 -0.62 -2.93 -0.45
C7 -0.58 0.46 -1.59 0.64 3.96 0.28
C8 -0.34 1.77 -1.42 1.21 -3.32 0.10
S9 1.26 2.38 -0.83 -0.97 1.02 1.10
C10 2.23 0.97 -1.08 1.10 -1.71 -1.25
O11 1.12 2.57 0.66 0.10 -0.17 -1.07
H12 0.86 -0.23 3.16 0.28 -0.28 0.21
H13 -0.94 0.02 3.10 0.87 0.09 -0.37
H14 0.20 1.02 2.14 -0.13 -0.04 0.04
H15 -1.90 -0.02 0.65 0.66 -1.73 0.15
H16 -2.02 -1.68 1.34 -0.33 -0.18 0.63
H17 -2.29 -2.08 -0.95 -0.53 -0.16 -0.14
H18 -0.67 -2.58 -0.59 0.53 -0.65 0.00
H19 -0.65 -1.25 -2.76 0.00 0.46 0.81
H20 -1.08 2.48 -1.57 -1.03 1.22 -0.15
H21 2.35 0.75 -2.19 -0.31 0.35 1.35
H22 3.24 1.20 -0.69 -0.43 0.09 -0.04
H23 1.85 0.07 -0.56 0.05 0.48 -0.21

**CC#C/C=C/C=C\C=C/OC**

Energy above the relaxed shape: 7.72 eV

atom x y z Fx Fy Fz
C1 3.44 3.79 2.90 7.08 23.22 18.78
C2 3.18 2.96 2.23 -10.77 -35.00 -28.28
C3 2.81 1.77 1.27 2.72 8.86 7.17
C4 2.51 0.70 0.40 0.62 0.76 0.58
C5 1.25 0.27 0.14 -0.54 -0.31 -0.21
C6 0.98 -0.83 -0.75 0.12 0.20 0.16
C7 -0.25 -1.31 -1.06 -0.09 -0.07 -0.05
C8 -1.51 -0.82 -0.55 0.00 -0.03 -0.02
C9 -2.70 -1.35 -0.88 0.01 0.03 0.02
O10 -2.80 -2.42 -1.70 -0.03 -0.04 -0.03
C11 -4.14 -2.76 -2.03 0.02 0.02 0.00
H12 3.95 4.59 2.35 0.44 1.01 0.28
H13 4.10 3.45 3.70 0.51 0.50 0.87
H14 2.55 4.21 3.36 -0.16 0.81 0.70
H15 3.34 0.20 -0.09 0.05 0.00 0.00
H16 0.43 0.77 0.63 0.00 0.00 0.00
H17 1.84 -1.30 -1.22 0.01 -0.01 -0.01
H18 -0.31 -2.15 -1.75 0.00 0.01 0.01
H19 -1.53 0.02 0.13 0.00 0.01 0.01
H20 -3.63 -0.96 -0.48 -0.01 0.01 0.00
H21 -4.09 -3.65 -2.65 0.00 -0.01 0.00
H22 -4.62 -1.96 -2.60 0.00 0.00 0.01
H23 -4.72 -2.97 -1.13 0.00 0.00 0.01